# Bonds broken and formed (computed, isolated molecules, 298.15 K, bond dissociation enthalpies in kJ/mol, ±2 kJ/mol)

CC(=O)OC=CC=O + chloromethane (CCl) -> methane (C) + O=CC=COC(=O)CCl
Broken: H-C in CC(=O)OC=CC=O 411, C-Cl in chloromethane (CCl) 350
Formed: H-C in methane (C) 438, C-Cl in O=CC=COC(=O)CCl 313
ΔH = 761 - 751 = 10 kJ/mol

COc1ccc(C=CC=O)cc1 + hydrogen peroxide (OO) -> water (O) + COc1ccc(C=CC(=O)O)cc1
Broken: H-C in COc1ccc(C=CC=O)cc1 378, O-O in hydrogen peroxide (OO) 210
Formed: H-O in water (O) 496, C-O in COc1ccc(C=CC(=O)O)cc1 454
ΔH = 588 - 950 = -362 kJ/mol